Conformers (calculated, gas phase, atoms numbered as in the SMILES, hydrogens last, ±0.4 kJ/mol)

**CN(C)/C=C/c1cc(C(F)(F)F)cs1**

conformer: shape | energy above the lowest (kJ/mol)
- 1: C1-N2-C4-C5 -151°; C4-C5-C6-C7 -177°; C7-C8-C9-F10 62° | 0.00
- 2: C1-N2-C4-C5 150°; C4-C5-C6-C7 -23°; C7-C8-C9-F10 66° | 2.93

**CN(C)/C=C\c1cc(C(F)(F)F)cs1**

- 1: C1-N2-C4-C5 -173°; C4-C5-C6-C7 20°; C7-C8-C9-F10 -55° | 0.00
- 2: C1-N2-C4-C5 -153°; C4-C5-C6-C7 53°; C7-C8-C9-F10 -59° | 0.67
- 3: C1-N2-C4-C5 30°; C4-C5-C6-C7 38°; C7-C8-C9-F10 -61° | 1.97
- 4: C1-N2-C4-C5 38°; C4-C5-C6-C7 30°; C7-C8-C9-F10 -62° | 2.01

**C#Cc1c(Cl)cccc1CO**

- 1: C8-C9-C10-O11 -1°; C9-C10-O11-H18 180° | 0.00
- 2: C8-C9-C10-O11 10°; C9-C10-O11-H18 72° | 0.05

**C=C/C=C(/C(=C)C)C(=O)CC#N**

- 1: C1-C2-C3-C4 -179°; C3-C4-C5-C6 156°; C3-C4-C8-O9 -56°; C4-C8-C10-C11 -23° | 0.00
- 2: C1-C2-C3-C4 180°; C3-C4-C5-C6 -168°; C3-C4-C8-O9 72°; C4-C8-C10-C11 64° | 2.48
- 3: C1-C2-C3-C4 -178°; C3-C4-C5-C6 173°; C3-C4-C8-O9 -79°; C4-C8-C10-C11 173° | 2.85
- 4: C1-C2-C3-C4 -179°; C3-C4-C5-C6 -60°; C3-C4-C8-O9 -39°; C4-C8-C10-C11 -59° | 6.72

**C=C/C=C(\C(=C)C)C(=O)CC#N**

- 1: C1-C2-C3-C4 179°; C3-C4-C5-C6 -64°; C3-C4-C8-O9 174°; C4-C8-C10-C11 -62° | 0.00
- 2: C1-C2-C3-C4 179°; C3-C4-C5-C6 107°; C3-C4-C8-O9 -3°; C4-C8-C10-C11 -61° | 2.00
- 3: C1-C2-C3-C4 180°; C3-C4-C5-C6 -81°; C3-C4-C8-O9 -17°; C4-C8-C10-C11 -69° | 3.36
- 4: C1-C2-C3-C4 179°; C3-C4-C5-C6 89°; C3-C4-C8-O9 6°; C4-C8-C10-C11 -178° | 5.36

**OCc1nnno1**

- 1: H8-O1-C2-C3 -31°; O1-C2-C3-N4 15° | 0.00
- 2: H8-O1-C2-C3 -174°; O1-C2-C3-N4 -129° | 7.94